## Bond lengths and angles (calculated, isolated molecules, atoms numbered as in the SMILES, hydrogens last)

### C=CC(=C)[S@@](C)=O

| bond | length (Å) |
| --- | --- |
| C1=C2 | 1.338 |
| C2-C3 | 1.459 |
| C3=C4 | 1.336 |
| C3-S5 | 1.800 |
| S5-C6 | 1.800 |
| S5=O7 | 1.480 |

| angle | value (degrees) |
| --- | --- |
| C1-C2-C3 | 125.8 |
| C2-C3-C4 | 124.3 |
| C2-C3-S5 | 119.3 |
| C4-C3-S5 | 116.3 |
| C3-S5-C6 | 95.8 |
| C3-S5-O7 | 107.1 |
| C6-S5-O7 | 106.0 |

### CC[C@@H](F)Oc1ccccc1

| bond | length (Å) |
| --- | --- |
| C1-C2 | 1.521 |
| C2-C3 | 1.504 |
| C3-F4 | 1.386 |
| C3-O5 | 1.383 |
| O5-C6 | 1.375 |
| C6:C7 | 1.390 |
| C7:C8 | 1.393 |
| C8:C9 | 1.388 |
| C9:C10 | 1.393 |
| C10:C11 | 1.386 |
| C11:C6 | 1.391 |

| angle | value (degrees) |
| --- | --- |
| C1-C2-C3 | 111.9 |
| C2-C3-F4 | 109.0 |
| C2-C3-O5 | 108.7 |
| F4-C3-O5 | 109.4 |
| C3-O5-C6 | 118.0 |
| O5-C6-C7 | 123.8 |
| O5-C6-C11 | 115.5 |
| C7-C6-C11 | 120.7 |
| C6-C7-C8 | 118.9 |
| C7-C8-C9 | 120.9 |
| C8-C9-C10 | 119.4 |
| C9-C10-C11 | 120.3 |
| C10-C11-C6 | 119.7 |

### COC1Cc2ccccc2C1

| bond | length (Å) |
| --- | --- |
| C1-O2 | 1.410 |
| O2-C3 | 1.408 |
| C3-C4 | 1.530 |
| C4-C5 | 1.504 |
| C5:C6 | 1.388 |
| C6:C7 | 1.393 |
| C7:C8 | 1.393 |
| C8:C9 | 1.393 |
| C9:C10 | 1.388 |
| C10-C11 | 1.505 |
| C11-C3 | 1.542 |
| C10:C5 | 1.396 |

| angle | value (degrees) |
| --- | --- |
| C1-O2-C3 | 112.3 |
| O2-C3-C4 | 109.7 |
| O2-C3-C11 | 114.7 |
| C4-C3-C11 | 104.9 |
| C3-C4-C5 | 102.8 |
| C4-C5-C6 | 129.3 |
| C4-C5-C10 | 110.2 |
| C6-C5-C10 | 120.5 |
| C5-C6-C7 | 119.0 |
| C6-C7-C8 | 120.5 |
| C7-C8-C9 | 120.5 |
| C8-C9-C10 | 119.0 |
| C9-C10-C11 | 129.1 |
| C9-C10-C5 | 120.6 |

### C=C[C@@H](O[C@@H]1CO[C@@H]1Br)C(C)(C)c1ccnc(C(=O)O)n1

| bond | length (Å) |
| --- | --- |
| C1=C2 | 1.332 |
| C2-C3 | 1.497 |
| C3-O4 | 1.427 |
| O4-C5 | 1.389 |
| C5-C6 | 1.539 |
| C6-O7 | 1.459 |
| O7-C8 | 1.395 |
| C8-Br9 | 1.972 |
| C3-C10 | 1.543 |
| C10-C11 | 1.531 |
| C10-C12 | 1.525 |
| C10-C13 | 1.520 |
| C13:C14 | 1.393 |
| C14:C15 | 1.385 |
| C15:N16 | 1.333 |
| N16:C17 | 1.333 |
| C17-C18 | 1.515 |
| C18=O19 | 1.198 |
| C18-O20 | 1.335 |
| C17:N21 | 1.322 |
| C8-C5 | 1.529 |
| N21:C13 | 1.338 |

| angle | value (degrees) |
| --- | --- |
| C1-C2-C3 | 123.1 |
| C2-C3-O4 | 110.7 |
| C2-C3-C10 | 114.8 |
| O4-C3-C10 | 105.5 |
| C3-O4-C5 | 113.3 |
| O4-C5-C6 | 120.7 |
| O4-C5-C8 | 116.7 |
| C6-C5-C8 | 83.8 |
| C5-C6-O7 | 88.5 |
| C6-O7-C8 | 91.7 |
| O7-C8-Br9 | 112.3 |
| O7-C8-C5 | 91.3 |
| Br9-C8-C5 | 112.8 |
| C3-C10-C11 | 109.2 |

### C=C[C@@H](O[C@H]1CO[C@H]1Br)C(C)(C)c1ccnc(C(=O)O)n1

| bond | length (Å) |
| --- | --- |
| C1=C2 | 1.332 |
| C2-C3 | 1.497 |
| C3-O4 | 1.434 |
| O4-C5 | 1.387 |
| C5-C6 | 1.528 |
| C6-O7 | 1.455 |
| O7-C8 | 1.400 |
| C8-Br9 | 1.974 |
| C3-C10 | 1.538 |
| C10-C11 | 1.526 |
| C10-C12 | 1.533 |
| C10-C13 | 1.520 |
| C13:C14 | 1.395 |
| C14:C15 | 1.385 |
| C15:N16 | 1.334 |
| N16:C17 | 1.332 |
| C17-C18 | 1.515 |
| C18=O19 | 1.198 |
| C18-O20 | 1.334 |
| C17:N21 | 1.323 |
| C8-C5 | 1.542 |
| N21:C13 | 1.336 |

| angle | value (degrees) |
| --- | --- |
| C1-C2-C3 | 123.0 |
| C2-C3-O4 | 109.0 |
| C2-C3-C10 | 115.0 |
| O4-C3-C10 | 107.0 |
| C3-O4-C5 | 114.1 |
| O4-C5-C6 | 118.2 |
| O4-C5-C8 | 121.0 |
| C6-C5-C8 | 83.6 |
| C5-C6-O7 | 88.9 |
| C6-O7-C8 | 91.6 |
| O7-C8-Br9 | 111.5 |
| O7-C8-C5 | 90.4 |
| Br9-C8-C5 | 112.6 |
| C3-C10-C11 | 111.2 |

### CC(=O)O[C@@H](C[N+](=O)[O-])C(=O)NCC(C)(C)C

| bond | length (Å) |
| --- | --- |
| C1-C2 | 1.495 |
| C2=O3 | 1.206 |
| C2-O4 | 1.348 |
| O4-C5 | 1.440 |
| C5-C6 | 1.504 |
| C6-N7 | 1.497 |
| N7=O8 | 1.222 |
| N7-O9 | 1.218 |
| C5-C10 | 1.533 |
| C10=O11 | 1.221 |
| C10-N12 | 1.346 |
| N12-C13 | 1.449 |
| C13-C14 | 1.534 |
| C14-C15 | 1.526 |
| C14-C16 | 1.526 |
| C14-C17 | 1.527 |

| angle | value (degrees) |
| --- | --- |
| C1-C2-O3 | 125.7 |
| C1-C2-O4 | 111.0 |
| O3-C2-O4 | 123.3 |
| C2-O4-C5 | 116.7 |
| O4-C5-C6 | 106.0 |
| O4-C5-C10 | 110.2 |
| C6-C5-C10 | 109.4 |
| C5-C6-N7 | 110.5 |
| C6-N7-O8 | 117.8 |
| C6-N7-O9 | 116.8 |
| O8-N7-O9 | 125.3 |
| C5-C10-O11 | 120.9 |
| C5-C10-N12 | 113.9 |
| O11-C10-N12 | 125.2 |